Vibrations of COC(=O)c1c(C(N)=O)nnc(C)c1N, C8H10N4O3, computed (gas phase, harmonic):

Harmonic vibrations (cm^-1): 41, 75, 85, 92, 109, 148, 166, 197, 212, 246, 302, 313, 320, 330, 360, 390, 422, 432, 445, 535, 561, 576, 580, 609, 626, 649, 722, 763, 774, 797, 832, 894, 996, 1017, 1051, 1059, 1118, 1143, 1156, 1183, 1223, 1260, 1305, 1350, 1367, 1410, 1454, 1468, 1479, 1496, 1497, 1501, 1506, 1588, 1612, 1618, 1664, 1764, 1767, 3029, 3069, 3090, 3155, 3160, 3187, 3565, 3577, 3702, 3721
Zero-point energy: 5.202 eV
Entropy at 298.15 K (vibrations below 60 cm^-1 counted as 60): 500.2 J/(mol K)
Rotational constants (GHz): 0.830, 0.566, 0.362